# Computed reaction energies (gas phase, 298.15 K, ±2 to 5 kJ/mol)

reaction: reaction enthalpy (kJ/mol) | ΔG (kJ/mol)
O=CC(C(=O)CO)C(=O)c1nnnn1C#CC1CSCS1 + water (O) → O=C(CO)C(C(=O)c1nnnn1C#CC1CSCS1)C(O)O: -39 | 9
O=CC(C(=O)CO)C(=O)c1nnnn1C#CC1CSCS1 + hydrogen cyanide (C#N) → N#CC(O)(CO)C(C=O)C(=O)c1nnnn1C#CC1CSCS1: -39 | 8
O=CC(C(=O)CO)C(=O)c1nnnn1C#CC1CSCS1 → O=CC(=O)C(C=O)C(=O)c1nnnn1C#CC1CSCS1 + hydrogen ([H][H]): 113 | 71
O=CC(C(=O)CO)C(=O)c1nnnn1C#CC1CSCS1 + chlorine (ClCl) → O=CC(Cl)(C(=O)CO)C(=O)c1nnnn1C#CC1CSCS1 + hydrogen chloride (Cl): -87 | -84
O=CC(C(=O)CO)C(=O)c1nnnn1C#CC1CSCS1 + hydrogen cyanide (C#N) → N#CC(O)(c1nnnn1C#CC1CSCS1)C(C=O)C(=O)CO: -36 | 10
O=CC(C(=O)CO)C(=O)c1nnnn1C#CC1CSCS1 + water (O) → O=CC(C(=O)c1nnnn1C#CC1CSCS1)C(O)(O)CO: -32 | 18
O=CC(C(=O)CO)C(=O)c1nnnn1C#CC1CSCS1 + hydrogen ([H][H]) → O=CC(C(=O)c1nnnn1C#CC1CSCS1)C(O)CO: -62 | -27
O=CC(C(=O)CO)C(=O)c1nnnn1C#CC1CSCS1 + methylamine (CN) → CN=CC(C(=O)CO)C(=O)c1nnnn1C#CC1CSCS1 + water (O): -20 | -16
Nc1cc(-c2ccccc2)n[nH]1 + chlorine (ClCl) → Nc1cc(-c2ccccc2Cl)n[nH]1 + hydrogen chloride (Cl): -115 | -113
Nc1cc(-c2ccccc2)n[nH]1 + nitric acid (O[N+](=O)[O-]) → Nc1cc(-c2ccccc2[N+](=O)[O-])n[nH]1 + water (O): -106 | -100
Nc1cc(-c2ccccc2)n[nH]1 + chlorine (ClCl) → Nc1cc(-c2ccc(Cl)cc2)n[nH]1 + hydrogen chloride (Cl): -125 | -123
Nc1cc(-c2ccccc2)n[nH]1 + nitric acid (O[N+](=O)[O-]) → Nc1[nH]nc(-c2ccccc2)c1[N+](=O)[O-] + water (O): -128 | -119
C#CC1CCCC(N(C)C)N1 + chlorine (ClCl) → C#CC1CC(Cl)CC(N(C)C)N1 + hydrogen chloride (Cl): -131 | -129
C#CC1CCCC(N(C)C)N1 + hydrogen ([H][H]) → C=CC1CCCC(N(C)C)N1: -177 | -140
C#CC1CCCC(N(C)C)N1 + methane (C) → acetylene (C#C) + CC1CCCC(N(C)C)N1: 18 | 19
C#CC1CCCC(N(C)C)N1 + chlorine (ClCl) → C#CC1CCC(Cl)C(N(C)C)N1 + hydrogen chloride (Cl): -121 | -120
CSCC=CC(C)=O + chlorine (ClCl) → CSCC=CC(=O)CCl + hydrogen chloride (Cl): -102 | -100
CSCC=CC(C)=O + chlorine (ClCl) → CC(=O)C=CCSCCl + hydrogen chloride (Cl): -116 | -111
CSCC=CC(C)=O + hydroxylamine (NO) → CSCC=CC(C)=NO + water (O): -49 | -41
CSCC=CC(C)=O + methylamine (CN) → CN=C(C)C=CCSC + water (O): -4 | 0
CSCC=CC(C)=O + hydrogen cyanide (C#N) → CSCC=CC(C)(O)C#N: -34 | 14
CSCC=CC(C)=O + water (O) → CSCC(O)CC(C)=O: -45 | 2
CSCC=CC(C)=O + water (O) → CSCCC(O)C(C)=O: -40 | 9
CSCC=CC(C)=O + methanol (CO) → COC(C)(O)C=CCSC: -21 | 33